Calculated bonds broken and formed (isolated molecules, 298.15 K, bond dissociation enthalpies in kJ/mol, ±2 kJ/mol)

CC(=O)COCC(=O)O + hydrogen sulfide, S -> methanethiol, CS + O=CCOCC(=O)O
Broken: C-C in CC(=O)COCC(=O)O 354.0, S-H in hydrogen sulfide, S 380.5
Formed: C-S in methanethiol, CS 311.1, C-H in O=CCOCC(=O)O 370.3
ΔH = 734.5 - 681.4 = 53.1 kJ/mol

C=CCC(N)(N)O + chlorine, ClCl -> NCl + C=CCC(N)(O)Cl
Broken: N-C in C=CCC(N)(N)O 376.6, Cl-Cl in chlorine, ClCl 242.0
Formed: N-Cl in NCl 256.4, C-Cl in C=CCC(N)(O)Cl 348.2
ΔH = 618.6 - 604.6 = 14.0 kJ/mol